Computed reaction thermochemistry (gas phase, 298.15 K, machine-learned potential, ±3 kJ/mol)

reaction,type,heat of reaction (kJ/mol),ΔG (kJ/mol)
CC(=O)NCC(=O)N(C)CS + chlorine (ClCl) = CN(CS)C(=O)CNC(=O)CCl + hydrogen chloride (Cl),chlorination of a saturated carbon,-110,-105
CC(=O)NCC(=O)N(C)CS + methane (C) = CCNC(C)=O + CN(C=O)CS,exchange of groups with methane,34,23
CC(=O)NCC(=O)N(C)CS + chlorine (ClCl) = CC(=O)NCC(=O)N(CS)CCl + hydrogen chloride (Cl),chlorination of a saturated carbon,-120,-113
CC(=O)NCC(=O)N(C)CS + water (O) = CC(=O)NCC(=O)O + CNCS,hydrolysis of the C(=O)-N bond,30,22
CC(=O)NCC(=O)N(C)CS + methane (C) = ethane (CC) + CN(CS)C(=O)CNC=O,exchange of groups with methane,37,36
CC(=O)NCC(=O)N(C)CS + water (O) = acetic acid (CC(=O)O) + CN(CS)C(=O)CN,hydrolysis of the C(=O)-N bond,29,22
CC(=O)NCC(=O)N(C)CS(C)(=O)=O + water (O) = acetic acid (CC(=O)O) + CN(CS(C)(=O)=O)C(=O)CN,hydrolysis of the C(=O)-N bond,28,16
CC(=O)NCC(=O)N(C)CS(C)(=O)=O + methane (C) = CCNC(C)=O + CN(C=O)CS(C)(=O)=O,exchange of groups with methane,32,18
CC(=O)NCC(=O)N(C)CS(C)(=O)=O + water (O) = CC(=O)NCC(=O)O + CNCS(C)(=O)=O,hydrolysis of the C(=O)-N bond,31,17
CC(=O)NCC(=O)N(C)CS(C)(=O)=O + chlorine (ClCl) = CC(=O)NC(Cl)C(=O)N(C)CS(C)(=O)=O + hydrogen chloride (Cl),chlorination of a saturated carbon,-111,-108
CC(=O)NCC(=O)N(C)CS(C)(=O)=O + chlorine (ClCl) = CN(CS(C)(=O)=O)C(=O)CNC(=O)CCl + hydrogen chloride (Cl),chlorination of a saturated carbon,-109,-108
CC(=O)NCC(=O)N(C)C[N+](=O)[O-] + chlorine (ClCl) = CC(=O)NCC(=O)N(CCl)C[N+](=O)[O-] + hydrogen chloride (Cl),chlorination of a saturated carbon,-116,-110
CC(=O)NCC(=O)N(C)C[N+](=O)[O-] + water (O) = CC(=O)NCC(=O)O + CNC[N+](=O)[O-],hydrolysis of the C(=O)-N bond,15,6
CC(=O)NCC(=O)N(C)C[N+](=O)[O-] + chlorine (ClCl) = CC(=O)NC(Cl)C(=O)N(C)C[N+](=O)[O-] + hydrogen chloride (Cl),chlorination of a saturated carbon,-117,-114
CC(=O)NCC(=O)N(C)C[N+](=O)[O-] + methane (C) = CCNC(C)=O + CN(C=O)C[N+](=O)[O-],exchange of groups with methane,36,23
CC(=O)NCC(=O)N(C)C[N+](=O)[O-] + water (O) = acetic acid (CC(=O)O) + CN(C[N+](=O)[O-])C(=O)CN,hydrolysis of the C(=O)-N bond,27,20
CC(=O)NCC(=O)N(C)C[N+](=O)[O-] + methane (C) = ethane (CC) + CN(C[N+](=O)[O-])C(=O)CNC=O,exchange of groups with methane,38,37
CC(=O)NCC(=O)N(C)C[N+](=O)[O-] + 3 hydrogen ([H][H]) = CC(=O)NCC(=O)N(C)CN + 2 water (O),reduction of the nitro group with hydrogen,-443,-432
CC(=O)NCN(C)C(=O)CBr + methane (C) = ethane (CC) + CN(CNC=O)C(=O)CBr,exchange of groups with methane,39,38
CC(=O)NCN(C)C(=O)CBr + water (O) = CNCNC(C)=O + O=C(O)CBr,hydrolysis of the C(=O)-N bond,43,34
CC(=O)NCN(C)C(=O)CBr + chlorine (ClCl) = CN(CNC(=O)CCl)C(=O)CBr + hydrogen chloride (Cl),chlorination of a saturated carbon,-108,-104
CC(=O)NCN(C)C(=O)CBr + ammonia (N) = CC(=O)NCN(C)C(=O)CN + hydrogen bromide (Br),exchange of bromine for amino,10,9
CC(=O)NCN(C)C(=O)CBr + water (O) = acetic acid (CC(=O)O) + CN(CN)C(=O)CBr,hydrolysis of the C(=O)-N bond,29,21
CC(=O)NCN(C)C(=O)CBr + chlorine (ClCl) = CC(=O)NCN(CCl)C(=O)CBr + hydrogen chloride (Cl),chlorination of a saturated carbon,-120,-116
CC(=O)NCN(C)C(=O)CBr + hydrogen chloride (Cl) = CC(=O)NCN(C)C(=O)CCl + hydrogen bromide (Br),exchange of bromine for chlorine,11,11
CC(=O)NCN(C)C(=O)CBr + methane (C) = bromomethane (CBr) + CC(=O)NCN(C)C(C)=O,exchange of groups with methane,3,-5
CC(=O)NCN(C)C(=O)CC(=O)O + methane (C) = CC(=O)NCN(C)C(C)=O + acetic acid (CC(=O)O),exchange of groups with methane,1,-16
CC(=O)NCN(C)C(=O)CC(=O)O + methanol (CO) = COC(=O)CC(=O)N(C)CNC(C)=O + water (O),esterification with methanol,-22,-17
CC(=O)NCN(C)C(=O)CC(=O)O + water (O) = acetic acid (CC(=O)O) + CN(CN)C(=O)CC(=O)O,hydrolysis of the C(=O)-N bond,23,15
CC(=O)NCN(C)C(=O)CC(=O)O = CC(=O)NCN(C)C(C)=O + carbon dioxide (O=C=O),loss of carbon dioxide,-37,-87
CC(=O)NCN(C)C(=O)CC(=O)O + chlorine (ClCl) = CC(=O)NC(Cl)N(C)C(=O)CC(=O)O + hydrogen chloride (Cl),chlorination of a saturated carbon,-114,-112
CC(=O)NCN(C)C(=O)CC(=O)O + chlorine (ClCl) = CC(=O)NCN(CCl)C(=O)CC(=O)O + hydrogen chloride (Cl),chlorination of a saturated carbon,-124,-120
CC(=O)NCN(C)C(=O)CC(=O)O + methane (C) = ethane (CC) + CN(CNC=O)C(=O)CC(=O)O,exchange of groups with methane,34,31
CC(=O)NCN(C)C(=O)CC(=O)O + water (O) = CNCNC(C)=O + malonic acid (O=C(O)CC(=O)O),hydrolysis of the C(=O)-N bond,40,29